**Isomers of C11H23OP, computed (gas phase, 298.15 K, from a machine-learned potential, ±1 kJ/mol)**

isomer	relative enthalpy (kJ/mol)
CP(C)[C@H]1C[C@@H](O)C[C@@H]1C(C)(C)C	0
CP(C)[C@H]1C[C@H](O)C[C@@H]1C(C)(C)C	7
CP(C)[C@H]1C[C@H](O)C[C@H]1C(C)(C)C	23
CP(C)[C@H]1C[C@@H](O)C[C@H]1C(C)(C)C	24